Enthalpies of homolysis, computed (isolated molecules, 298.15 K, ±2 kJ/mol):

**C=CC1=CC(C(=C)C)C1**

{"bond": "C-H", "radicals_formed": "C=CC1=C[C](C(=C)C)C1 + hydrogen atom ([H])", "enthalpy_of_homolysis_kj_per_mol": 325}
{"bond": "C-C", "radicals_formed": "C=CC1=C[CH]C1 + C=[C]C", "enthalpy_of_homolysis_kj_per_mol": 353}
{"bond": "C-H", "radicals_formed": "[CH2]C(=C)C1C=C(C=C)C1 + hydrogen atom ([H])", "enthalpy_of_homolysis_kj_per_mol": 372}
{"bond": "C-H", "radicals_formed": "C=CC1=CC(C(=C)C)[CH]1 + hydrogen atom ([H])", "enthalpy_of_homolysis_kj_per_mol": 390}
{"bond": "C-C", "radicals_formed": "C=[C]C1C=C(C=C)C1 + methyl radical ([CH3])", "enthalpy_of_homolysis_kj_per_mol": 416}
{"bond": "C-H", "radicals_formed": "C=[C]C1=CC(C(=C)C)C1 + hydrogen atom ([H])", "enthalpy_of_homolysis_kj_per_mol": 455}
{"bond": "C-H", "radicals_formed": "C=CC1=[C]C(C(=C)C)C1 + hydrogen atom ([H])", "enthalpy_of_homolysis_kj_per_mol": 467}
{"bond": "C-H", "radicals_formed": "[CH]=CC1=CC(C(=C)C)C1 + hydrogen atom ([H])", "enthalpy_of_homolysis_kj_per_mol": 468}
{"bond": "C-H", "radicals_formed": "[CH]=C(C)C1C=C(C=C)C1 + hydrogen atom ([H])", "enthalpy_of_homolysis_kj_per_mol": 469}
{"bond": "C-C", "radicals_formed": "vinyl radical ([CH]=C) + C=C(C)C1C=[C]C1", "enthalpy_of_homolysis_kj_per_mol": 497}

**COC(CP(C)C)(OC)C(F)F**

{"bond": "C-P", "radicals_formed": "[CH2]C(OC)(OC)C(F)F + C[P]C", "enthalpy_of_homolysis_kj_per_mol": 308}
{"bond": "C-P", "radicals_formed": "COC(C[P]C)(OC)C(F)F + methyl radical ([CH3])", "enthalpy_of_homolysis_kj_per_mol": 312}
{"bond": "C-C", "radicals_formed": "CO[C](OC)C(F)F + [CH2]P(C)C", "enthalpy_of_homolysis_kj_per_mol": 342}
{"bond": "C-O", "radicals_formed": "methyl radical ([CH3]) + COC([O])(CP(C)C)C(F)F", "enthalpy_of_homolysis_kj_per_mol": 350}
{"bond": "C-O", "radicals_formed": "methoxy radical (C[O]) + CO[C](CP(C)C)C(F)F", "enthalpy_of_homolysis_kj_per_mol": 358}
{"bond": "C-C", "radicals_formed": "CO[C](CP(C)C)OC + F[CH]F", "enthalpy_of_homolysis_kj_per_mol": 366}
{"bond": "C-H", "radicals_formed": "COC([CH]P(C)C)(OC)C(F)F + hydrogen atom ([H])", "enthalpy_of_homolysis_kj_per_mol": 396}
{"bond": "C-H", "radicals_formed": "[CH2]OC(CP(C)C)(OC)C(F)F + hydrogen atom ([H])", "enthalpy_of_homolysis_kj_per_mol": 405}
{"bond": "C-H", "radicals_formed": "[CH2]P(C)CC(OC)(OC)C(F)F + hydrogen atom ([H])", "enthalpy_of_homolysis_kj_per_mol": 408}
{"bond": "C-H", "radicals_formed": "COC(CP(C)C)(OC)[C](F)F + hydrogen atom ([H])", "enthalpy_of_homolysis_kj_per_mol": 426}
{"bond": "C-F", "radicals_formed": "COC([CH]F)(CP(C)C)OC + fluorine atom ([F])", "enthalpy_of_homolysis_kj_per_mol": 501}

**Nc1cc(S)[nH]n1**

{"bond": "S-H", "radicals_formed": "Nc1cc([S])[nH]n1 + hydrogen atom ([H])", "enthalpy_of_homolysis_kj_per_mol": 314}
{"bond": "N-H", "radicals_formed": "NC1=N[N]C(S)=C1 + hydrogen atom ([H])", "enthalpy_of_homolysis_kj_per_mol": 373}
{"bond": "N-H", "radicals_formed": "[NH]c1cc(S)[nH]n1 + hydrogen atom ([H])", "enthalpy_of_homolysis_kj_per_mol": 381}
{"bond": "C-S", "radicals_formed": "Nc1c[c][nH]n1 + sulfanyl radical ([SH])", "enthalpy_of_homolysis_kj_per_mol": 394}
{"bond": "C-N", "radicals_formed": "amino radical ([NH2]) + Sc1c[c]n[nH]1", "enthalpy_of_homolysis_kj_per_mol": 456}
{"bond": "C-H", "radicals_formed": "Nc1[c]c(S)[nH]n1 + hydrogen atom ([H])", "enthalpy_of_homolysis_kj_per_mol": 507}

**O=Cc1cc(Cl)[nH]n1**

{"bond": "C-H", "radicals_formed": "O=[C]c1cc(Cl)[nH]n1 + hydrogen atom ([H])", "enthalpy_of_homolysis_kj_per_mol": 387}
{"bond": "C-Cl", "radicals_formed": "O=Cc1c[c][nH]n1 + chlorine atom ([Cl])", "enthalpy_of_homolysis_kj_per_mol": 420}
{"bond": "C-C", "radicals_formed": "formyl radical ([CH]=O) + Clc1c[c]n[nH]1", "enthalpy_of_homolysis_kj_per_mol": 433}
{"bond": "N-H", "radicals_formed": "O=CC1=N[N]C(Cl)=C1 + hydrogen atom ([H])", "enthalpy_of_homolysis_kj_per_mol": 442}
{"bond": "C-H", "radicals_formed": "O=Cc1[c]c(Cl)[nH]n1 + hydrogen atom ([H])", "enthalpy_of_homolysis_kj_per_mol": 516}

**COCC=CC(=O)OCc1ccc([N+](=O)[O-])cc1**

{"bond": "C-O", "radicals_formed": "methoxy radical (C[O]) + [CH2]C=CC(=O)OCc1ccc([N+](=O)[O-])cc1", "enthalpy_of_homolysis_kj_per_mol": 288}
{"bond": "C-N", "radicals_formed": "COCC=CC(=O)OCc1cc[c]cc1 + O=[N+][O-]", "enthalpy_of_homolysis_kj_per_mol": 307}
{"bond": "C-O", "radicals_formed": "COCC=CC([O])=O + [CH2]c1ccc([N+](=O)[O-])cc1", "enthalpy_of_homolysis_kj_per_mol": 315}
{"bond": "C-H", "radicals_formed": "CO[CH]C=CC(=O)OCc1ccc([N+](=O)[O-])cc1 + hydrogen atom ([H])", "enthalpy_of_homolysis_kj_per_mol": 322}
{"bond": "C-H", "radicals_formed": "COCC=CC(=O)O[CH]c1ccc([N+](=O)[O-])cc1 + hydrogen atom ([H])", "enthalpy_of_homolysis_kj_per_mol": 351}
{"bond": "C-O", "radicals_formed": "methyl radical ([CH3]) + [O]CC=CC(=O)OCc1ccc([N+](=O)[O-])cc1", "enthalpy_of_homolysis_kj_per_mol": 353}
{"bond": "C-H", "radicals_formed": "[CH2]OCC=CC(=O)OCc1ccc([N+](=O)[O-])cc1 + hydrogen atom ([H])", "enthalpy_of_homolysis_kj_per_mol": 407}
{"bond": "C-O", "radicals_formed": "COCC=C[C]=O + [O]Cc1ccc([N+](=O)[O-])cc1", "enthalpy_of_homolysis_kj_per_mol": 416}
{"bond": "C-C", "radicals_formed": "[CH2]OC + [CH]=CC(=O)OCc1ccc([N+](=O)[O-])cc1", "enthalpy_of_homolysis_kj_per_mol": 418}
{"bond": "C-C", "radicals_formed": "[CH2]OC(=O)C=CCOC + O=[N+]([O-])c1cc[c]cc1", "enthalpy_of_homolysis_kj_per_mol": 426}
{"bond": "C-C", "radicals_formed": "[CH]=CCOC + O=[C]OCc1ccc([N+](=O)[O-])cc1", "enthalpy_of_homolysis_kj_per_mol": 449}
{"bond": "C-H", "radicals_formed": "COC[C]=CC(=O)OCc1ccc([N+](=O)[O-])cc1 + hydrogen atom ([H])", "enthalpy_of_homolysis_kj_per_mol": 467}
{"bond": "C-H", "radicals_formed": "COCC=CC(=O)OCc1[c]cc([N+](=O)[O-])cc1 + hydrogen atom ([H])", "enthalpy_of_homolysis_kj_per_mol": 474}
{"bond": "C-H", "radicals_formed": "COCC=[C]C(=O)OCc1ccc([N+](=O)[O-])cc1 + hydrogen atom ([H])", "enthalpy_of_homolysis_kj_per_mol": 476}
{"bond": "C-H", "radicals_formed": "COCC=CC(=O)OCc1c[c]c([N+](=O)[O-])cc1 + hydrogen atom ([H])", "enthalpy_of_homolysis_kj_per_mol": 483}

**COCNC(=O)CCN**

{"bond": "C-C", "radicals_formed": "[CH2]C(=O)NCOC + [CH2]N", "enthalpy_of_homolysis_kj_per_mol": 340}
{"bond": "C-O", "radicals_formed": "methoxy radical (C[O]) + [CH2]NC(=O)CCN", "enthalpy_of_homolysis_kj_per_mol": 343}
{"bond": "C-O", "radicals_formed": "methyl radical ([CH3]) + NCCC(=O)NC[O]", "enthalpy_of_homolysis_kj_per_mol": 351}
{"bond": "C-N", "radicals_formed": "[CH2]CC(=O)NCOC + amino radical ([NH2])", "enthalpy_of_homolysis_kj_per_mol": 369}
{"bond": "C-C", "radicals_formed": "COCN[C]=O + [CH2]CN", "enthalpy_of_homolysis_kj_per_mol": 378}
{"bond": "C-H", "radicals_formed": "COCNC(=O)C[CH]N + hydrogen atom ([H])", "enthalpy_of_homolysis_kj_per_mol": 385}
{"bond": "C-H", "radicals_formed": "CO[CH]NC(=O)CCN + hydrogen atom ([H])", "enthalpy_of_homolysis_kj_per_mol": 395}
{"bond": "C-H", "radicals_formed": "COCNC(=O)[CH]CN + hydrogen atom ([H])", "enthalpy_of_homolysis_kj_per_mol": 402}
{"bond": "C-H", "radicals_formed": "[CH2]OCNC(=O)CCN + hydrogen atom ([H])", "enthalpy_of_homolysis_kj_per_mol": 403}
{"bond": "C-N", "radicals_formed": "[CH2]OC + [NH]C(=O)CCN", "enthalpy_of_homolysis_kj_per_mol": 407}
{"bond": "C-N", "radicals_formed": "COC[NH] + NCC[C]=O", "enthalpy_of_homolysis_kj_per_mol": 412}
{"bond": "N-H", "radicals_formed": "COCNC(=O)CC[NH] + hydrogen atom ([H])", "enthalpy_of_homolysis_kj_per_mol": 420}
{"bond": "N-H", "radicals_formed": "COC[N]C(=O)CCN + hydrogen atom ([H])", "enthalpy_of_homolysis_kj_per_mol": 459}